Conformers of C=C/C=C\C=C/[SiH3], calculated (isolated molecules, atoms numbered as in the SMILES, hydrogens last, machine-learned potential, ±0.4 kJ/mol):

conformer: shape, energy above the lowest (kJ/mol)
1: C1-C2-C3-C4 180°; C3-C4-C5-C6 179°, 0.0
2: C1-C2-C3-C4 -174°; C3-C4-C5-C6 51°, 10.7
3: C1-C2-C3-C4 42°; C3-C4-C5-C6 -172°, 12.7
4: C1-C2-C3-C4 42°; C3-C4-C5-C6 -174°, 13.1
5: C1-C2-C3-C4 43°; C3-C4-C5-C6 50°, 28.8